Conformers of C[C@@H]1CC[C@@H](NN)[C@@H]([C@H](O)C(=O)Nc2ccccc2)[C@H](N)C1, calculated (gas phase, atoms numbered as in the SMILES, hydrogens last, ±0.004 eV)

conformer: shape | energy above the lowest (eV)
- 1: C4-C5-N6-N7 51°; C5-N6-N7-H33 161°; C5-C8-C9-O10 -70°; C8-C9-O10-H37 40°; C8-C9-C11-O12 -83°; hydrogen bond N13-H···O10 2.02 Å | 0.000
- 2: C4-C5-N6-N7 -63°; C5-N6-N7-H33 -81°; C5-C8-C9-O10 0°; C8-C9-O10-H37 -115°; C8-C9-C11-O12 114°; hydrogen bond N6-H···O10 2.15 Å; hydrogen bond O10-H···O12 1.90 Å; hydrogen bond N13-H···N21 1.95 Å | 0.033
- 3: C4-C5-N6-N7 -65°; C5-N6-N7-H33 -86°; C5-C8-C9-O10 58°; C8-C9-O10-H37 102°; C8-C9-C11-O12 -44°; hydrogen bond N6-H···O12 2.27 Å; hydrogen bond N13-H···O10 2.03 Å | 0.054
- 4: C4-C5-N6-N7 -165°; C5-N6-N7-H33 61°; C5-C8-C9-O10 77°; C8-C9-O10-H37 -58°; C8-C9-C11-O12 95°; hydrogen bond N21-H···O10 2.28 Å | 0.105
- 5: C4-C5-N6-N7 53°; C5-N6-N7-H33 156°; C5-C8-C9-O10 -5°; C8-C9-O10-H37 -37°; C8-C9-C11-O12 -40°; hydrogen bond N13-H···O10 2.03 Å | 0.109